Calculated bonds broken and formed (isolated molecules, 298.15 K, bond dissociation enthalpies in kJ/mol, machine-learned potential, ±2 kJ/mol)

CC(=O)OCOC(=O)C(N)C#N + chloromethane (CCl) -> acetonitrile (CC#N) + CC(=O)OCOC(=O)C(N)Cl; broken C-C in CC(=O)OCOC(=O)C(N)C#N 396.3, C-Cl in chloromethane (CCl) 349.7; formed C-C in acetonitrile (CC#N) 511.7, C-Cl in CC(=O)OCOC(=O)C(N)Cl 274.3; ΔH 746.0 - 786.0 = -40.0 kJ/mol

CC(=O)OCOC(=O)C(N)Cl + ammonia (N) -> hydrazine (NN) + CC(=O)OCOC(=O)CCl; broken N-C in CC(=O)OCOC(=O)C(N)Cl 348.4, N-H in ammonia (N) 448.6; formed N-N in hydrazine (NN) 273.5, C-H in CC(=O)OCOC(=O)CCl 382.5; ΔH 797.0 - 656.0 = 141.0 kJ/mol

CC(=O)OCOC(=O)C(N)OC(C)=O + hydrogen ([H][H]) -> CC(=O)OCOC(=O)CN + acetic acid (CC(=O)O); broken C-O in CC(=O)OCOC(=O)C(N)OC(C)=O 302.4, H-H in hydrogen ([H][H]) 435.4; formed C-H in CC(=O)OCOC(=O)CN 335.1, O-H in acetic acid (CC(=O)O) 457.3; ΔH 737.8 - 792.4 = -54.6 kJ/mol

CC(C)(C)C(N)C(=O)OCC#N + water (O) -> N#CO + COC(=O)C(N)C(C)(C)C; broken C-C in CC(C)(C)C(N)C(=O)OCC#N 479.4, O-H in water (O) 496.4; formed C-O in N#CO 491.9, C-H in COC(=O)C(N)C(C)(C)C 415.6; ΔH 975.8 - 907.5 = 68.3 kJ/mol